**Proton affinities of C=NC(=O)COc1ccccc1, computed (isolated molecules, 298.15 K, from a machine-learned potential, ±2 kJ/mol)**

ion formed: atom; proton affinity (kJ/mol)
C=[NH+]C(=O)COc1ccccc1: N; 878
C=NC(=[OH+])COc1ccccc1: O; 846
C=NC(=O)C[OH+]c1ccccc1: O; 820